Conformers (computed, gas phase, atoms numbered as in the SMILES, hydrogens last, ±0.1 kcal/mol):

COC(=O)[C@H]1N[C@@H](C(=O)NCO)C[C@H]([N+](=O)[O-])[C@]1(CC(F)F)SC

| conformer | shape | energy above the lowest (kcal/mol) |
| --- | --- | --- |
| 1 | C1-O2-C3-O4 -2°; O2-C3-C5-N6 135°; N6-C7-C8-O9 45°; C7-C8-N10-C11 -172°; C8-N10-C11-O12 63°; C3 on C5 equatorial; C8 on C7 equatorial; N15 on C14 axial; C19 on C18 axial; S23 on C18 equatorial | 0.00 |
| 2 | C1-O2-C3-O4 -4°; O2-C3-C5-N6 155°; N6-C7-C8-O9 149°; C7-C8-N10-C11 178°; C8-N10-C11-O12 -64°; C3 on C5 equatorial; C8 on C7 equatorial; N15 on C14 axial; C19 on C18 axial; S23 on C18 equatorial | 0.53 |
| 3 | C1-O2-C3-O4 0°; O2-C3-C5-N6 59°; N6-C7-C8-O9 -168°; C7-C8-N10-C11 171°; C8-N10-C11-O12 -63°; C3 on C5 equatorial; C8 on C7 equatorial; N15 on C14 axial; C19 on C18 axial; S23 on C18 equatorial | 0.93 |
| 4 | C1-O2-C3-O4 -7°; O2-C3-C5-N6 171°; N6-C7-C8-O9 -169°; C7-C8-N10-C11 172°; C8-N10-C11-O12 -63°; C3 on C5 equatorial; C8 on C7 equatorial; N15 on C14 axial; C19 on C18 axial; S23 on C18 equatorial; hydrogen bond O12-H···O9 2.30 Å | 2.49 |

COC(=O)[C@H]1N[C@H](C(=O)O)O[C@]2(F)CC[C@@H](NO)[C@@H]12

| conformer | shape | energy above the lowest (kcal/mol) |
| --- | --- | --- |
| 1 | C1-O2-C3-O4 -8°; O2-C3-C5-N6 156°; N6-C7-C8-O9 -75°; C7-C8-O10-H26 -176°; C15-C16-N17-O18 -61° | 0.00 |
| 2 | C1-O2-C3-O4 7°; O2-C3-C5-N6 -28°; N6-C7-C8-O9 -80°; C7-C8-O10-H26 -177°; C15-C16-N17-O18 -65° | 1.67 |
| 3 | C1-O2-C3-O4 4°; O2-C3-C5-N6 -10°; N6-C7-C8-O9 -30°; C7-C8-O10-H26 177°; C15-C16-N17-O18 -77°; C3 on C5 axial; C8 on C7 equatorial; F13 on C12 axial; C14 on C12 equatorial; C16 on C19 equatorial; hydrogen bond N17-H···O4 2.01 Å | 2.01 |
| 4 | C1-O2-C3-O4 2°; O2-C3-C5-N6 10°; N6-C7-C8-O9 -30°; C7-C8-O10-H26 177°; C15-C16-N17-O18 -177°; C3 on C5 axial; C8 on C7 equatorial; F13 on C12 axial; C14 on C12 equatorial; C16 on C19 equatorial; hydrogen bond N17-H···O4 1.96 Å | 2.08 |
| 5 | C1-O2-C3-O4 10°; O2-C3-C5-N6 -23°; N6-C7-C8-O9 -138°; C7-C8-O10-H26 -10°; C15-C16-N17-O18 -112°; hydrogen bond O10-H···N6 2.13 Å; hydrogen bond O18-H···O4 2.00 Å | 2.97 |

COC(=O)[C@H]1N[C@H](C(=O)O)O[C@@]2(F)CC[C@@H](NO)[C@H]12

| conformer | shape | energy above the lowest (kcal/mol) |
| --- | --- | --- |
| 1 | C1-O2-C3-O4 -4°; O2-C3-C5-N6 151°; N6-C7-C8-O9 -28°; C7-C8-O10-H26 177°; C15-C16-N17-O18 74° | 0.00 |
| 2 | C1-O2-C3-O4 0°; O2-C3-C5-N6 -29°; N6-C7-C8-O9 131°; C7-C8-O10-H26 -179°; C15-C16-N17-O18 71°; hydrogen bond N17-H···O4 2.26 Å | 0.25 |
| 3 | C1-O2-C3-O4 -1°; O2-C3-C5-N6 152°; N6-C7-C8-O9 -27°; C7-C8-O10-H26 177°; C15-C16-N17-O18 -72° | 1.22 |
| 4 | C1-O2-C3-O4 0°; O2-C3-C5-N6 90°; N6-C7-C8-O9 -150°; C7-C8-O10-H26 -8°; C15-C16-N17-O18 -175°; hydrogen bond O10-H···N6 2.05 Å | 1.58 |
| 5 | C1-O2-C3-O4 0°; O2-C3-C5-N6 -22°; N6-C7-C8-O9 -149°; C7-C8-O10-H26 -8°; C15-C16-N17-O18 -157°; hydrogen bond O10-H···N6 2.05 Å; hydrogen bond O18-H···O4 1.90 Å | 1.90 |

COC(=O)[C@H]1N[C@H](C(C)C)[C@H](/N=C/C2CCCCC2)[C@@H]1OC

| conformer | shape | energy above the lowest (kcal/mol) |
| --- | --- | --- |
| 1 | C1-O2-C3-O4 -2°; O2-C3-C5-N6 149°; N6-C7-C8-C9 57°; C7-C11-N12-C13 128°; N12-C13-C14-C15 -1°; C13 on C14 axial; hydrogen bond N6-H···O4 2.27 Å | 0.00 |
| 2 | C1-O2-C3-O4 -2°; O2-C3-C5-N6 160°; N6-C7-C8-C9 58°; C7-C11-N12-C13 132°; N12-C13-C14-C15 150°; C13 on C14 axial; hydrogen bond N6-H···O4 2.24 Å | 1.18 |
| 3 | C1-O2-C3-O4 -2°; O2-C3-C5-N6 157°; N6-C7-C8-C9 -52°; C7-C11-N12-C13 132°; N12-C13-C14-C15 121°; C13 on C14 equatorial; hydrogen bond N6-H···O4 2.25 Å | 1.97 |
| 4 | C1-O2-C3-O4 2°; O2-C3-C5-N6 101°; N6-C7-C8-C9 -177°; C7-C11-N12-C13 135°; N12-C13-C14-C15 -119°; C13 on C14 equatorial | 2.45 |
| 5 | C1-O2-C3-O4 -3°; O2-C3-C5-N6 -54°; N6-C7-C8-C9 81°; C7-C11-N12-C13 145°; N12-C13-C14-C15 6°; C13 on C14 equatorial | 2.61 |

COC(=O)[C@H]1N[C@H](C(C)C)[C@H](/N=C\C2CCCCC2)[C@H]1OC

| conformer | shape | energy above the lowest (kcal/mol) |
| --- | --- | --- |
| 1 | C1-O2-C3-O4 -3°; O2-C3-C5-N6 174°; N6-C7-C8-C9 -179°; C7-C11-N12-C13 130°; N12-C13-C14-C15 98°; C13 on C14 equatorial; hydrogen bond N6-H···O4 2.24 Å | 0.00 |
| 2 | C1-O2-C3-O4 -1°; O2-C3-C5-N6 -21°; N6-C7-C8-C9 79°; C7-C11-N12-C13 157°; N12-C13-C14-C15 140°; C13 on C14 equatorial | 6.15 |
| 3 | C1-O2-C3-O4 -3°; O2-C3-C5-N6 134°; N6-C7-C8-C9 68°; C7-C11-N12-C13 87°; N12-C13-C14-C15 -147°; C13 on C14 axial | 6.34 |
| 4 | C1-O2-C3-O4 -3°; O2-C3-C5-N6 174°; N6-C7-C8-C9 60°; C7-C11-N12-C13 153°; N12-C13-C14-C15 140°; hydrogen bond N6-H···O4 2.24 Å | 6.38 |
| 5 | C1-O2-C3-O4 1°; O2-C3-C5-N6 -2°; N6-C7-C8-C9 60°; C7-C11-N12-C13 159°; N12-C13-C14-C15 107°; C13 on C14 equatorial | 7.20 |

COC(=O)[C@H]1N[C@H](C(C)C)[C@H](/N=C\C2CCCCC2)[C@@H]1OC

| conformer | shape | energy above the lowest (kcal/mol) |
| --- | --- | --- |
| 1 | C1-O2-C3-O4 3°; O2-C3-C5-N6 94°; N6-C7-C8-C9 -175°; C7-C11-N12-C13 159°; N12-C13-C14-C15 128°; C13 on C14 equatorial | 0.00 |
| 2 | C1-O2-C3-O4 -1°; O2-C3-C5-N6 162°; N6-C7-C8-C9 61°; C7-C11-N12-C13 87°; N12-C13-C14-C15 -130°; C13 on C14 equatorial; hydrogen bond N6-H···O4 2.20 Å | 3.90 |
| 3 | C1-O2-C3-O4 0°; O2-C3-C5-N6 170°; N6-C7-C8-C9 -51°; C7-C11-N12-C13 157°; N12-C13-C14-C15 -96°; C13 on C14 axial; hydrogen bond N6-H···O4 2.24 Å | 6.43 |
| 4 | C1-O2-C3-O4 -1°; O2-C3-C5-N6 8°; N6-C7-C8-C9 -46°; C7-C11-N12-C13 157°; N12-C13-C14-C15 -92°; C13 on C14 axial | 7.92 |